Geometry and vibrations, computed (isolated molecules, Å, at the energy minimum):

COC(=O)[C@]1(O)CCc2nn([C@@H](O)C3CC3)c(CS)c21, C13H18N2O4S

38
COC(=O)[C@]1(O)CCc2nn([C@@H](O)C3CC3)c(CS)c21
H 3.4548 -4.4070 -1.5360
C 0.1371 -0.6081 2.1665
H -4.6102 2.6551 0.3944
C 0.2229 0.9369 -1.1618
C -0.1212 2.1639 -1.9432
O 0.0886 3.0809 1.6111
N 0.7222 -0.8981 -0.2571
C 1.0180 -2.3164 -0.2378
C -4.1520 1.7021 0.1448
C 2.2382 -2.6189 -1.0524
C -0.0179 1.0939 0.2016
H 0.9630 -1.2466 2.4721
C 0.2885 -0.1173 0.7763
C -0.2831 3.2088 -0.8113
H 3.5875 -2.2157 0.6594
C -2.0401 2.3721 0.8541
H 4.4008 -2.1339 -0.9651
S -1.4470 -1.4824 2.4254
H 2.1754 -2.3148 -2.0869
C -0.5531 2.4518 0.5279
O -2.7590 1.8827 -0.1499
C 3.5747 -2.5073 -0.3813
H 1.1951 -2.5949 0.8006
H -1.3166 -2.3217 1.3885
H 2.6429 -4.4714 0.0905
H -4.5874 1.2885 -0.7567
O -0.1166 -3.0542 -0.6351
H -0.6010 3.2635 2.2633
H -1.0586 2.0205 -2.4808
H 0.1083 0.2448 2.8409
H -4.2649 1.0149 0.9790
H 0.6427 2.4521 -2.6624
C 3.0090 -3.8594 -0.7208
H -1.0499 3.9516 -1.0240
H -0.3223 -2.7914 -1.5378
O -2.4956 2.7169 1.9189
N 0.6678 -0.2717 -1.4659
H 0.6589 3.7302 -0.6489

Harmonic vibrations (cm^-1): 26, 28, 39, 48, 59, 63, 92, 113, 130, 143, 161, 178, 191, 213, 219, 265, 284, 287, 297, 336, 351, 372, 388, 415, 423, 459, 474, 526, 545, 560, 621, 642, 691, 696, 733, 745, 768, 777, 800, 824, 835, 846, 874, 903, 947, 957, 972, 985, 1018, 1026, 1051, 1057, 1069, 1078, 1080, 1097, 1135, 1142, 1168, 1186, 1189, 1200, 1203, 1212, 1225, 1225, 1242, 1271, 1288, 1291, 1303, 1320, 1351, 1359, 1416, 1434, 1436, 1456, 1478, 1481, 1483, 1486, 1497, 1498, 1507, 1513, 1523, 1535, 1646, 1776, 2681, 3063, 3068, 3071, 3076, 3096, 3110, 3129, 3134, 3144, 3150, 3153, 3185, 3192, 3233, 3245, 3726, 3803
Zero-point energy: 192.3 kcal/mol
Entropy at 298.15 K (vibrations below 60 cm^-1 counted as 60): 619.6 J/(mol K)
Rotational constants (GHz): 0.517, 0.215, 0.187

COC(=O)[C@]1(O)OCN[C@H]1N, C5H10N2O4

21
COC(=O)[C@]1(O)OCN[C@H]1N
H 1.6113 -3.2724 1.0555
N -0.1118 2.4594 -0.4909
N -1.9968 1.2318 0.5400
C 0.0102 0.1338 -0.3689
C -0.5886 1.3509 0.3524
H -0.5820 -1.0863 -1.7330
H 0.3820 -4.2044 0.1526
C 0.5647 -3.3334 0.7701
O 0.7264 -0.8800 1.7013
H -0.6596 2.4478 -1.3460
H 1.5860 2.4558 -1.7331
H -0.0937 1.4369 1.3195
H -0.0517 -3.3551 1.6641
O 0.2106 -2.2045 -0.0403
C 1.2291 2.0490 -0.7920
H -2.3781 2.0666 0.9592
O -0.8717 -0.2387 -1.3844
H -2.4654 1.0448 -0.3356
H 1.8996 2.3223 0.0219
O 1.2312 0.5960 -0.8831
C 0.3484 -1.0205 0.5706

Harmonic vibrations (cm^-1): 41, 80, 127, 154, 175, 219, 238, 275, 302, 308, 350, 364, 445, 453, 551, 586, 703, 764, 777, 809, 821, 925, 940, 970, 994, 1045, 1094, 1108, 1137, 1169, 1187, 1211, 1225, 1236, 1288, 1317, 1341, 1395, 1410, 1459, 1480, 1482, 1496, 1508, 1539, 1651, 1816, 3067, 3070, 3091, 3143, 3156, 3186, 3488, 3528, 3626, 3825
Zero-point energy: 107.4 kcal/mol
Entropy at 298.15 K (vibrations below 60 cm^-1 counted as 60): 429.8 J/(mol K)
Rotational constants (GHz): 2.014, 0.811, 0.758

COC(=O)[C@]1(O)OCN[C@@H]1N, C5H10N2O4

21
COC(=O)[C@]1(O)OCN[C@@H]1N
N -0.4316 1.8424 0.7281
H 2.1407 0.8301 -2.6466
O 0.0831 -1.0452 2.1368
C -0.1151 -0.6400 0.8287
O 1.1381 0.1815 -1.0204
H -2.4791 -1.6181 -1.0773
C 1.2441 -0.3975 0.1770
H -0.0620 1.9915 -0.2005
O -0.7527 -1.6171 0.0373
O 2.2841 -0.7330 0.6818
H -1.0684 2.5930 0.9495
H 0.9714 -1.4185 2.1888
N -2.0761 0.2584 -0.2040
H 3.0334 1.0258 -1.1104
H -1.6840 0.5373 -1.0981
H 2.8835 -0.5818 -1.8432
C -2.1110 -1.1774 -0.1569
H -1.5856 0.5241 1.8013
H -2.7142 -1.5043 0.6916
C -1.0887 0.5744 0.8322
C 2.3903 0.3745 -1.6959

Harmonic vibrations (cm^-1): 63, 77, 107, 155, 182, 239, 253, 302, 327, 339, 356, 420, 449, 491, 511, 642, 675, 716, 766, 818, 822, 915, 970, 995, 1015, 1040, 1081, 1126, 1163, 1180, 1186, 1197, 1224, 1240, 1273, 1315, 1350, 1391, 1443, 1446, 1477, 1488, 1497, 1509, 1537, 1661, 1801, 3055, 3070, 3082, 3153, 3156, 3185, 3488, 3528, 3621, 3759
Zero-point energy: 107.7 kcal/mol
Entropy at 298.15 K (vibrations below 60 cm^-1 counted as 60): 426.1 J/(mol K)
Rotational constants (GHz): 1.610, 0.968, 0.877

COC(=O)[C@]1(OC(=O)c2cc3[nH]cnc3cn2)Cc2ncncc21, C15H11N5O4

35
COC(=O)[C@]1(OC(=O)c2cc3[nH]cnc3cn2)Cc2ncncc21
H 2.6887 0.3665 -3.9065
C 2.0403 0.9667 -3.2825
H 1.9812 5.1816 -4.9131
C 0.9834 3.0518 -2.7097
C -3.9494 -2.0198 1.6496
C 1.8326 2.3212 -3.5518
O -2.5204 -1.9426 1.7459
H 0.4835 5.1184 -2.8781
C 0.6645 -2.5292 2.3298
C 0.2101 -3.0138 0.9698
C 0.1448 -1.2594 2.1762
O -0.6434 0.9961 0.5398
C 0.2949 -0.3550 3.2047
O -2.4751 -1.2946 -0.4079
C -0.0007 0.4193 -0.3060
H -4.2361 -2.7315 0.8801
H -0.0687 0.6627 3.1890
C 1.3959 -2.0328 4.3379
H -4.2878 -2.3478 2.6249
C 0.6441 1.1028 -1.4629
H -0.2998 2.9569 -0.9367
H 1.0001 -3.2046 0.2476
O 0.2148 -0.9047 -0.2881
H 1.9074 -2.3194 5.2467
H -4.3581 -1.0433 1.4061
H -0.5148 -3.8250 0.9722
N 2.3380 3.1280 -4.5571
N 1.4523 0.3713 -2.2560
C -0.4044 -1.5697 0.7962
N 1.2974 -2.9882 3.3940
C 1.8092 4.2967 -4.3236
N 0.9457 -0.7740 4.3031
C -1.9139 -1.5582 0.6193
C 0.3606 2.4514 -1.6247
N 0.9831 4.3221 -3.2282

Harmonic vibrations (cm^-1): 20, 24, 37, 56, 67, 89, 94, 126, 138, 153, 177, 212, 239, 242, 273, 296, 308, 320, 352, 386, 390, 407, 426, 479, 483, 504, 528, 589, 595, 613, 635, 654, 718, 726, 736, 760, 772, 806, 812, 820, 841, 879, 888, 894, 902, 942, 952, 952, 956, 988, 1013, 1014, 1067, 1084, 1098, 1105, 1128, 1166, 1186, 1190, 1195, 1202, 1223, 1238, 1258, 1293, 1296, 1301, 1316, 1324, 1342, 1365, 1406, 1419, 1456, 1474, 1479, 1482, 1496, 1497, 1508, 1532, 1617, 1626, 1645, 1665, 1763, 1814, 3068, 3085, 3152, 3153, 3185, 3189, 3193, 3204, 3220, 3255, 3676
Zero-point energy: 160.0 kcal/mol
Entropy at 298.15 K (vibrations below 60 cm^-1 counted as 60): 602.0 J/(mol K)
Rotational constants (GHz): 0.503, 0.125, 0.115

COC(=O)[C@]1(OC(F)(F)F)CCc2nsnc2C[C@@H]1OC(F)(F)F, C11H10F6N2O4S

34
COC(=O)[C@]1(OC(F)(F)F)CCc2nsnc2C[C@@H]1OC(F)(F)F
F 2.4375 3.3957 0.6764
H 2.1570 -0.3959 -1.3824
H 1.4325 -0.5943 1.0759
F 0.1450 -1.9604 2.6516
F 1.4521 3.2655 -1.2239
C 1.5186 -1.1935 -0.9960
H -1.5609 2.1750 3.3603
F 0.8738 -3.2475 1.1016
H -2.0062 0.3900 -2.6215
C 0.6164 -1.7216 -2.0719
O 1.4245 1.5535 0.2072
O -1.9545 1.2451 0.9632
C -0.1416 -2.4499 1.4419
O -0.1767 1.0286 2.3226
H -0.9367 1.9921 -1.2993
N 0.9907 -2.7783 -2.7735
F -1.2380 -3.1747 1.5350
C -0.6651 -1.2146 -2.4480
C 0.7708 -0.6497 0.2130
F 0.2831 3.4382 0.5664
C -0.4044 1.0448 -1.3565
H 2.1730 -2.0042 -0.6861
H 0.4035 1.1668 -2.0778
C 0.2213 0.7770 0.0091
H -0.4107 1.1957 4.3170
H -2.0252 -0.3593 -1.0428
C -1.0521 1.2191 3.4446
H -1.7850 0.4178 3.4807
N -1.2227 -1.8991 -3.4328
O -0.3601 -1.4812 0.5362
S -0.1979 -3.0943 -3.8364
C -0.7816 1.0588 1.1395
C 1.3881 2.8900 0.0559
C -1.3686 -0.0353 -1.8491

Harmonic vibrations (cm^-1): 26, 36, 43, 46, 61, 64, 92, 106, 118, 130, 150, 182, 184, 198, 210, 221, 245, 282, 286, 309, 330, 342, 360, 429, 445, 455, 460, 507, 525, 537, 542, 592, 608, 611, 632, 633, 679, 689, 702, 710, 766, 784, 797, 820, 850, 856, 878, 902, 912, 949, 974, 1002, 1022, 1071, 1093, 1113, 1118, 1171, 1186, 1198, 1205, 1212, 1216, 1229, 1249, 1253, 1268, 1295, 1312, 1314, 1326, 1339, 1364, 1376, 1388, 1396, 1422, 1466, 1480, 1481, 1490, 1497, 1497, 1505, 1541, 1810, 3059, 3070, 3070, 3079, 3106, 3124, 3127, 3130, 3156, 3190
Zero-point energy: 143.4 kcal/mol
Entropy at 298.15 K (vibrations below 60 cm^-1 counted as 60): 641.7 J/(mol K)
Rotational constants (GHz): 0.303, 0.187, 0.141

COC(=O)[C@]1(OC[C@H]2CC[C@H]3CC[C@@H]32)CCOC1, C14H22O4

40
COC(=O)[C@]1(OC[C@H]2CC[C@H]3CC[C@@H]32)CCOC1
H -1.1384 0.0361 -0.7694
H -3.0901 -3.4085 2.8782
H -0.4392 1.9559 0.5572
O 0.6741 -0.8998 -0.3789
O -1.6713 -2.7367 1.6154
H -1.3069 3.8280 -0.8079
H 0.1512 3.9142 1.7805
H -0.2124 -0.4666 -2.2010
H -1.0223 -2.4488 -1.7350
C -2.6162 -2.4597 2.6561
C -0.9738 -1.6672 1.2011
C 1.0626 3.7728 1.1998
C -0.4779 -2.9809 -0.9587
H -3.3485 -1.7328 2.3155
C 0.5582 2.0350 0.1079
C 1.5362 2.2811 1.2785
H -2.1074 -2.0677 3.5329
C 0.7609 3.4751 -0.2920
C 1.1806 -2.9033 0.7410
C -0.3439 3.7058 -1.3042
H 2.0226 -2.2496 0.9673
C -0.1320 -0.0534 -1.1897
H 1.7785 4.5565 1.4357
H 1.3738 -2.9349 -2.0792
H 0.8579 -3.4252 1.6413
H 2.5778 2.1897 0.9712
C -0.2951 2.3374 -2.0785
H 1.5339 1.1993 -1.6201
H 1.7235 3.5302 -0.8146
H 0.6734 -4.5651 -1.9444
H -1.1272 -3.7325 -0.5157
H -0.1966 4.5497 -1.9761
H -1.3049 1.9619 -2.2543
C 0.5239 1.3045 -1.2170
C 0.8160 -3.6170 -1.4319
O 1.5419 -3.8733 -0.2358
H 1.3684 1.7331 2.2016
O -1.1306 -0.5592 1.6415
C 0.0517 -2.0504 0.1372
H 0.1677 2.4665 -3.0558

Harmonic vibrations (cm^-1): 19, 28, 41, 46, 59, 98, 124, 140, 157, 170, 208, 237, 244, 262, 276, 285, 342, 370, 385, 425, 455, 486, 508, 534, 621, 635, 679, 740, 766, 777, 798, 818, 831, 888, 896, 906, 918, 938, 943, 950, 983, 990, 996, 1016, 1035, 1046, 1058, 1070, 1090, 1106, 1123, 1137, 1146, 1161, 1175, 1186, 1186, 1204, 1214, 1221, 1222, 1228, 1233, 1247, 1249, 1257, 1273, 1276, 1280, 1300, 1310, 1317, 1322, 1330, 1363, 1374, 1405, 1410, 1422, 1441, 1478, 1486, 1489, 1491, 1497, 1504, 1508, 1509, 1512, 1514, 1528, 1796, 2993, 2996, 3008, 3027, 3040, 3044, 3056, 3057, 3058, 3063, 3066, 3066, 3090, 3093, 3110, 3113, 3118, 3125, 3138, 3148, 3148, 3182
Zero-point energy: 219.4 kcal/mol
Entropy at 298.15 K (vibrations below 60 cm^-1 counted as 60): 565.4 J/(mol K)
Rotational constants (GHz): 0.666, 0.249, 0.219